Distorted molecules, calculated positions (Å), displacements from the relaxed shape (Å), forces (eV/Å, ±0.009) and work on the way back, half of force times distance (eV). Atoms in the order of the SMILES, hydrogens last

## CO/C=C\C=C\c1ccc(Cl)cc1

atom x y z dx dy dz Fx Fy Fz work
C1 -4.044 2.061 -1.851 -0.017 -0.019 -0.021 0.985 1.917 1.600 0.043
O2 -2.879 1.546 -1.221 -0.001 0.010 -0.018 0.432 0.520 0.745 0.004
C3 -2.379 2.345 -0.199 -0.001 0.041 0.006 0.589 -3.013 -1.583 0.067
C4 -1.295 1.990 0.479 -0.028 0.025 0.012 1.380 -1.840 -0.589 0.046
C5 -0.498 0.765 0.186 -0.003 -0.009 -0.016 0.471 1.462 1.560 0.020
C6 0.651 0.472 0.878 0.029 0.017 -0.005 -2.502 0.995 -1.074 0.025
C7 1.420 -0.680 0.661 -0.039 0.044 -0.016 2.898 -3.050 0.023 0.124
C8 2.571 -0.909 1.463 0.002 0.010 -0.041 -0.102 0.444 0.799 0.014
C9 3.432 -2.025 1.341 0.030 -0.003 -0.017 -1.611 0.690 -0.733 0.019
C10 3.135 -2.943 0.349 0.011 0.004 -0.015 -0.237 -0.108 -0.007 0.001
Cl11 4.173 -4.346 0.198 0.022 -0.019 0.032 -0.398 0.318 -0.169 0.010
C12 1.985 -2.785 -0.488 -0.045 -0.003 -0.010 2.554 -1.441 0.719 0.059
C13 1.198 -1.713 -0.316 -0.010 -0.035 0.002 -1.986 2.536 -0.015 0.034
H14 -4.342 1.360 -2.541 -0.002 -0.006 0.043 -0.562 -1.458 -1.683 0.031
H15 -4.840 2.194 -1.127 -0.008 -0.028 -0.020 -0.193 0.077 0.196 0.002
H16 -3.821 3.035 -2.317 -0.028 0.002 -0.011 -0.168 -0.405 -0.001 -0.002
H17 -2.905 3.175 0.026 0.025 -0.035 0.004 -1.717 2.613 0.541 0.066
H18 -0.918 2.620 1.248 0.024 -0.014 -0.003 0.030 0.467 0.452 0.004
H19 -0.849 0.105 -0.569 0.013 -0.024 0.018 -0.294 -0.331 -0.519 0.003
H20 0.982 1.130 1.653 0.032 0.002 -0.016 0.141 0.397 0.354 0.000
H21 2.782 -0.214 2.308 0.000 -0.018 0.028 -0.174 -0.431 -0.844 0.008
H22 4.230 -2.150 2.033 -0.025 0.013 0.029 0.530 -0.153 0.198 0.005
H23 1.857 -3.539 -1.247 0.026 -0.026 0.000 -0.386 0.077 -0.118 0.006
H24 0.335 -1.565 -0.973 -0.026 -0.004 0.007 0.323 -0.284 0.148 0.003

Sum of the work: 0.593 eV. Energy above the relaxed shape: 0.584 eV

## COC/C=C(\O)CCc1ccccc1

atom x y z dx dy dz Fx Fy Fz work
C1 -0.411 0.470 -2.680 -0.055 -0.042 0.004 2.453 5.282 1.032 0.176
O2 0.445 -0.490 -3.018 -0.037 0.100 -0.026 2.696 -3.119 -0.404 0.201
C3 1.799 -0.333 -2.449 -0.001 0.085 0.020 -1.113 -4.908 0.126 0.207
C4 1.816 -0.558 -0.913 -0.050 0.001 0.061 0.440 0.923 -2.545 0.088
C5 1.082 -1.475 -0.271 -0.051 -0.027 0.019 2.906 3.318 0.667 0.113
O6 0.235 -2.235 -0.823 0.018 0.032 0.054 -2.962 -1.944 -3.781 0.160
C7 1.159 -1.587 1.156 -0.050 0.066 -0.031 2.364 -4.670 1.367 0.234
C8 -0.080 -1.424 1.882 0.066 0.041 0.000 -3.402 -1.456 -0.858 0.142
C9 -0.721 -0.126 1.674 -0.006 -0.036 0.003 -0.715 3.935 0.249 0.068
C10 -1.840 0.140 0.824 -0.042 0.025 0.005 1.806 -5.060 0.583 0.100
C11 -2.307 1.360 0.627 -0.003 -0.034 0.025 -1.999 4.775 -0.500 0.084
C12 -1.763 2.515 1.294 -0.036 0.026 0.062 -0.227 -0.785 -1.543 0.054
C13 -0.629 2.291 2.088 0.015 -0.006 0.003 -2.070 3.029 -0.380 0.025
C14 -0.176 1.061 2.307 -0.029 0.043 0.004 2.061 -4.606 0.505 0.128
H15 -1.329 0.335 -3.112 0.003 0.034 0.001 -2.345 -0.661 -0.750 0.015
H16 0.022 1.482 -3.161 -0.022 0.056 -0.029 -1.120 -1.488 1.055 0.045
H17 -0.405 0.636 -1.588 0.047 -0.018 0.018 -0.583 -0.002 -0.348 0.017
H18 2.386 -1.200 -2.999 -0.011 -0.017 -0.034 -1.108 1.555 1.106 0.026
H19 2.222 0.534 -2.805 0.037 -0.025 -0.029 0.767 2.306 -0.314 0.010
H20 2.539 0.070 -0.450 -0.008 -0.003 -0.026 0.143 0.155 0.841 0.012
H21 0.186 -1.917 -1.780 0.076 0.048 0.014 -0.297 -0.734 1.141 0.021
H22 1.892 -0.979 1.580 -0.052 -0.017 -0.018 1.391 1.081 0.302 0.048
H23 1.542 -2.750 1.384 -0.021 -0.081 0.005 -0.811 2.722 -0.495 0.103
H24 0.013 -1.647 2.904 0.029 0.004 -0.046 0.417 -0.100 1.470 0.028
H25 -0.788 -2.200 1.504 0.056 0.012 0.000 0.309 0.429 0.257 -0.011
H26 -2.286 -0.767 0.314 -0.042 -0.031 -0.006 0.423 1.253 0.499 0.030
H27 -3.173 1.538 -0.062 -0.024 0.006 -0.001 0.885 -0.298 0.721 0.012
H28 -2.144 3.538 1.022 -0.027 0.055 -0.042 0.464 -1.282 0.608 0.054
H29 -0.217 3.148 2.588 -0.023 0.006 0.002 0.378 0.086 0.131 0.004
H30 0.730 0.901 2.967 0.039 0.025 -0.008 -1.151 0.265 -0.745 0.016

Sum of the work: 2.209 eV. Energy above the relaxed shape: 2.235 eV

## C=C(C)CC(=O)O[C@H](C)CP(C)C

atom x y z dx dy dz Fx Fy Fz work
C1 2.020 -3.432 -0.896 0.003 -0.045 0.023 -0.393 0.809 0.575 0.012
C2 1.785 -2.664 0.185 -0.030 -0.003 0.004 1.356 -0.659 -1.135 0.022
C3 2.789 -1.711 0.687 -0.042 -0.018 -0.023 2.679 0.442 1.063 0.072
C4 0.557 -2.772 0.966 0.022 0.011 -0.002 -1.255 -1.408 0.672 0.022
C5 -0.177 -1.498 0.986 0.031 -0.030 -0.009 -1.669 4.335 1.822 0.099
O6 -0.166 -0.601 1.892 -0.009 0.066 -0.005 0.391 -3.206 -2.556 0.101
O7 -0.911 -1.315 -0.135 -0.002 -0.029 -0.002 0.350 0.060 0.222 0.001
C8 -1.612 -0.019 -0.273 -0.010 0.000 -0.021 1.371 -0.377 -0.682 0.000
C9 -2.661 -0.244 -1.330 0.028 -0.006 -0.052 -1.730 -1.096 3.499 0.112
C10 -0.598 1.071 -0.681 0.015 0.005 -0.029 -0.687 -0.398 1.488 0.028
P11 -1.330 2.756 -0.428 -0.014 -0.008 0.024 0.489 0.221 -0.824 0.014
C12 -1.099 2.946 1.362 0.017 -0.002 -0.002 -0.903 -0.700 0.346 0.007
C13 0.148 3.724 -1.032 -0.004 0.005 -0.030 0.337 0.691 2.808 0.041
H14 1.235 -4.069 -1.280 -0.032 0.008 0.002 0.225 -0.183 -0.064 0.004
H15 2.955 -3.306 -1.420 0.016 0.004 0.058 -0.058 -0.233 -0.168 0.006
H16 3.752 -1.663 0.091 0.031 0.018 0.006 -1.231 -0.345 0.438 0.021
H17 2.454 -0.686 0.746 0.031 -0.004 -0.009 -0.493 0.301 -0.102 0.008
H18 3.125 -1.925 1.755 0.005 0.032 0.027 -0.568 -0.025 -1.179 0.018
H19 -0.078 -3.573 0.543 0.024 -0.026 0.015 0.133 0.543 0.103 0.005
H20 0.741 -3.052 2.004 -0.014 -0.011 0.000 0.265 0.124 0.017 0.003
H21 -2.001 0.181 0.699 0.027 -0.024 -0.027 -0.511 0.285 0.600 0.018
H22 -3.243 0.640 -1.419 -0.004 -0.048 0.014 -0.358 0.834 -0.418 0.022
H23 -3.377 -1.029 -0.912 0.004 -0.019 0.034 0.904 0.784 -0.844 0.020
H24 -2.241 -0.555 -2.215 0.009 -0.008 0.011 0.829 -0.643 -2.043 0.005
H25 0.284 0.981 -0.039 -0.004 -0.006 0.000 0.006 0.034 -0.159 0.000
H26 -0.333 0.908 -1.698 -0.001 -0.021 0.000 0.304 0.049 -0.918 0.001
H27 -1.314 3.966 1.621 0.009 -0.015 -0.021 0.052 0.583 0.114 0.005
H28 -1.861 2.342 1.902 -0.032 0.031 0.014 0.608 0.208 -0.317 0.009
H29 -0.108 2.669 1.681 0.001 -0.013 -0.007 0.340 -0.113 0.217 0.000
H30 0.031 4.811 -0.753 0.036 0.036 0.031 -0.002 -1.060 -0.419 0.026
H31 0.260 3.627 -2.065 -0.018 0.013 0.014 0.111 -0.074 -1.691 0.013
H32 1.094 3.375 -0.527 0.032 -0.010 -0.026 -0.890 0.215 -0.468 0.009

Sum of the work: 0.724 eV. Energy above the relaxed shape: 0.729 eV

## C=CC[C@H](O)C(=O)CBr

atom x y z dx dy dz Fx Fy Fz work
C1 0.376 -2.321 0.632 0.136 0.011 -0.039 -2.496 -0.373 1.147 0.194
C2 0.315 -1.076 1.156 -0.022 0.026 -0.019 2.141 -0.306 -1.730 0.011
C3 1.154 0.037 0.401 0.019 0.039 -0.150 -5.817 4.925 14.561 1.051
C4 0.233 1.304 0.365 -0.070 0.039 0.045 2.828 -1.477 -7.627 0.299
O5 -0.119 1.804 1.463 -0.047 -0.021 -0.088 0.149 1.736 6.226 0.296
C6 -0.921 1.014 -0.539 0.019 0.041 -0.037 -5.922 2.691 9.031 0.168
O7 -2.150 1.105 -0.011 -0.116 -0.174 0.070 4.989 0.305 -1.727 0.376
C8 -0.860 0.343 -1.661 -0.035 0.099 0.157 -0.212 -7.492 -8.632 1.045
Br9 0.410 0.916 -2.957 -0.118 -0.093 0.024 1.263 0.503 -0.566 0.105
H10 -0.324 -3.035 1.094 0.026 0.060 -0.062 0.631 0.012 0.072 -0.006
H11 0.723 -2.725 -0.310 -0.044 -0.113 -0.077 0.674 0.769 -0.087 0.055
H12 -0.182 -0.920 2.118 0.007 -0.068 0.029 0.150 0.225 -0.562 0.015
H13 1.909 0.447 1.279 -0.044 0.154 0.069 -1.273 -1.199 -2.350 0.145
H14 1.584 -0.424 -0.239 0.009 -0.092 0.153 5.226 -4.448 -8.882 0.451
H15 0.940 1.975 -0.130 0.031 -0.004 0.116 -0.250 0.536 -0.719 0.047
H16 -1.041 1.937 1.511 -0.012 -0.016 0.000 -1.848 -0.081 -0.013 -0.012
H17 -1.746 0.316 -2.310 0.026 0.022 0.030 -0.191 0.534 0.970 -0.018
H18 -0.696 -0.888 -1.639 -0.160 -0.100 0.002 -0.040 3.143 0.889 0.153

Sum of the work: 4.376 eV. Energy above the relaxed shape: 4.227 eV

## C=CC(=C)C(=O)O

atom x y z dx dy dz Fx Fy Fz work
C1 1.786 -0.746 -0.838 -0.043 0.116 -0.026 3.319 -1.588 -0.226 0.161
C2 0.552 -0.612 -1.167 -0.034 -0.157 -0.080 -2.498 1.488 0.159 0.081
C3 -0.408 -0.044 -0.293 0.000 -0.159 -0.120 -1.816 2.674 4.450 0.480
C4 -1.601 0.547 -0.630 0.016 0.070 0.006 0.235 -0.623 3.811 0.008
C5 0.013 0.236 1.280 0.111 -0.064 0.008 -14.171 2.101 -7.950 0.886
O6 0.925 0.095 1.836 -0.010 0.095 0.022 12.507 -2.206 6.539 0.095
O7 -1.146 0.795 1.990 -0.029 -0.065 0.028 0.430 -0.951 -2.989 0.017
H8 2.282 -0.646 0.084 0.036 0.162 -0.096 -0.357 0.449 1.222 0.029
H9 2.454 -1.186 -1.526 0.012 0.074 0.082 0.614 -0.149 -1.124 0.048
H10 0.179 -0.630 -2.150 -0.050 -0.090 -0.043 0.006 -0.734 -1.360 -0.062
H11 -1.864 0.394 -1.588 -0.009 0.047 0.095 -1.127 -0.154 -3.387 0.159
H12 -2.438 0.948 0.079 -0.070 0.049 0.069 2.310 -0.702 -1.276 0.142
H13 -0.757 0.896 2.824 0.046 -0.032 -0.047 0.550 0.395 2.130 0.044

Sum of the work: 2.087 eV. Energy above the relaxed shape: 2.132 eV